# Computed proton affinities (gas phase, 298.15 K, ±2 kJ/mol)

## CNC(=Nc1cnc2ncoc2n1)c1ccccc1

ion formed: atom | proton affinity (kJ/mol)
CNC(=[NH+]c1cnc2ncoc2n1)c1ccccc1: N | 991
CNC(=Nc1c[nH+]c2ncoc2n1)c1ccccc1: N | 938
CNC(=Nc1cnc2ncoc2[nH+]1)c1ccccc1: N | 936
CNC(=Nc1cnc2[nH+]coc2n1)c1ccccc1: N | 918

## O=C1CCC(C2CC2)CC1Cl

[OH+]=C1CCC(C2CC2)CC1Cl: O | 839

## CC(C)CS(C)(=O)=O

CC(C)CS(C)(=O)=[OH+]: O | 823

## C=CC1CCN(O)C(=O)C1

C=CC1CCN(O)C(=[OH+])C1: O | 892

## O=[N+]([O-])c1cncs1

O=[N+]([O-])c1c[nH+]cs1: N | 843

## C#Cc1cccc(N)n1

C#Cc1cccc(N)[nH+]1: N | 949
C#Cc1cccc([NH3+])n1: N | 867

## O=C(NCS)NCC1CC1

[OH+]=C(NCS)NCC1CC1: O | 914

## CC(C)c1sccc1CC1(S(N)(=O)=O)CNC1

CC(C)c1sccc1CC1(S(N)(=O)=O)C[NH2+]C1: N | 960

## C=CC(OC(=O)CCCO)c1ccc(Cl)cc1

C=CC(OC(=[OH+])CCCO)c1ccc(Cl)cc1: O | 903
C=CC([OH+]C(=O)CCCO)c1ccc(Cl)cc1: O | 846

## O=C1CCC([N+](=O)[O-])O1

O=[N+]([O-])C1CCC(=[OH+])O1: O | 783

## C#CCC(C=O)COC

C#CCC(C=O)C[OH+]C: O | 856
C#CCC(C=[OH+])COC: O | 849

## NCC=CC=CC=O

[NH3+]CC=CC=CC=O: N | 930